Acidities (calculated, isolated molecules, 298.15 K, ±0.02 eV)

**O=C(CCO)NCCO**

ion formed: atom; deprotonation enthalpy (eV)
O=C(CCO)[N-]CCO: N; 14.888
O=C(CC[O-])NCCO: O; 15.189
O=C(CCO)NCC[O-]: O; 15.436
O=C([CH-]CO)NCCO: C; 15.568

**O=C(CCO)NCCc1ccccc1**

O=C(CCO)[N-]CCc1ccccc1: N; 15.112
O=C([CH-]CO)NCCc1ccccc1: C; 15.863